# Calculated conformers (isolated molecules, atoms numbered as in the SMILES, hydrogens last, ±0.1 kcal/mol)

## C[C@H](COC(=O)c1n[nH]c(C(=O)O)c1C(F)(F)F)c1ccccn1

conformer: shape | relative energy (kcal/mol)
1: C1-C2-C3-O4 -176°; C2-C3-O4-C5 -77°; C3-O4-C5-O6 -1°; O4-C5-C7-N8 51°; N9-C10-C11-O12 -5° | 0.00
2: C1-C2-C3-O4 60°; C2-C3-O4-C5 81°; C3-O4-C5-O6 -1°; O4-C5-C7-N8 -42°; N9-C10-C11-O12 8° | 0.86
3: C1-C2-C3-O4 178°; C2-C3-O4-C5 -178°; C3-O4-C5-O6 0°; O4-C5-C7-N8 -31°; N9-C10-C11-O12 11° | 1.00
4: C1-C2-C3-O4 -179°; C2-C3-O4-C5 -79°; C3-O4-C5-O6 -3°; O4-C5-C7-N8 -16°; N9-C10-C11-O12 0° | 1.53
5: C1-C2-C3-O4 179°; C2-C3-O4-C5 -81°; C3-O4-C5-O6 1°; O4-C5-C7-N8 136°; N9-C10-C11-O12 -169° | 1.55

## C[C@](COC(F)(F)F)(CSc1c[nH]nc1C(N)=O)c1cnoc1N

1: C1-C2-C3-O4 58°; C2-C3-O4-C5 167°; C3-O4-C5-F6 176°; C1-C2-C9-S10 -178°; C2-C9-S10-C11 77°; hydrogen bond N24-H···O18 2.20 Å | 0.00
2: C1-C2-C3-O4 55°; C2-C3-O4-C5 -177°; C3-O4-C5-F6 180°; C1-C2-C9-S10 -168°; C2-C9-S10-C11 -171°; hydrogen bond N24-H···O18 1.98 Å | 1.43
3: C1-C2-C3-O4 -173°; C2-C3-O4-C5 172°; C3-O4-C5-F6 59°; C1-C2-C9-S10 -67°; C2-C9-S10-C11 -86° | 2.03
4: C1-C2-C3-O4 -175°; C2-C3-O4-C5 -174°; C3-O4-C5-F6 64°; C1-C2-C9-S10 61°; C2-C9-S10-C11 -72°; hydrogen bond N24-H···O18 2.02 Å | 2.12
5: C1-C2-C3-O4 65°; C2-C3-O4-C5 -178°; C3-O4-C5-F6 -58°; C1-C2-C9-S10 -168°; C2-C9-S10-C11 -154° | 4.40

## C[C@H](COC(F)(F)F)[C@H]1CO[C@@H]2[C@H](C1)NC[C@@H](N)C[C@H]2C(C)(C)C

1: C1-C2-C3-O4 -66°; C2-C3-O4-C5 -179°; C3-O4-C5-F6 60°; C1-C2-C9-C10 174°; C16-C17-N18-H42 -178° | 0.00
2: C1-C2-C3-O4 62°; C2-C3-O4-C5 -174°; C3-O4-C5-F6 -58°; C1-C2-C9-C10 -179°; C16-C17-N18-H42 -177° | 0.41
3: C1-C2-C3-O4 61°; C2-C3-O4-C5 -169°; C3-O4-C5-F6 64°; C1-C2-C9-C10 -75°; C16-C17-N18-H42 -57° | 0.64
4: C1-C2-C3-O4 171°; C2-C3-O4-C5 175°; C3-O4-C5-F6 -62°; C1-C2-C9-C10 -173°; C16-C17-N18-H42 -177° | 1.41

## C[C@H](COC(F)(F)F)[C@H]1CO[C@@H]2[C@@H](C1)NC[C@@H](N)C[C@@H]2C(C)(C)C

1: C1-C2-C3-O4 156°; C2-C3-O4-C5 178°; C3-O4-C5-F6 59°; C1-C2-C9-C10 174°; C16-C17-N18-H42 -65° | 0.00
2: C1-C2-C3-O4 161°; C2-C3-O4-C5 -102°; C3-O4-C5-F6 176°; C1-C2-C9-C10 177°; C16-C17-N18-H42 -67° | 0.59
3: C1-C2-C3-O4 178°; C2-C3-O4-C5 176°; C3-O4-C5-F6 -61°; C1-C2-C9-C10 82°; C16-C17-N18-H42 179° | 2.75
4: C1-C2-C3-O4 -59°; C2-C3-O4-C5 171°; C3-O4-C5-F6 -63°; C1-C2-C9-C10 -64°; C16-C17-N18-H42 57° | 2.93
5: C1-C2-C3-O4 61°; C2-C3-O4-C5 72°; C3-O4-C5-F6 -80°; C1-C2-C9-C10 75°; C16-C17-N18-H42 57° | 3.91

## C[C@H](COC(F)(F)F)[C@@H]1CO[C@H]2[C@@H](C1)NC[C@H](N)C[C@@H]2C(C)(C)C

1: C1-C2-C3-O4 57°; C2-C3-O4-C5 -180°; C3-O4-C5-F6 -178°; C1-C2-C9-C10 -74°; C16-C17-N18-H42 -65°; C2 on C9 axial; C20 on C12 equatorial; N15 on C13 axial | 0.00
2: C1-C2-C3-O4 -68°; C2-C3-O4-C5 -175°; C3-O4-C5-F6 61°; C1-C2-C9-C10 -61°; C16-C17-N18-H42 -63° | 3.26
3: C1-C2-C3-O4 177°; C2-C3-O4-C5 178°; C3-O4-C5-F6 -61°; C1-C2-C9-C10 68°; C16-C17-N18-H42 60° | 3.54
4: C1-C2-C3-O4 67°; C2-C3-O4-C5 -179°; C3-O4-C5-F6 180°; C1-C2-C9-C10 -160°; C16-C17-N18-H42 60° | 3.99
5: C1-C2-C3-O4 63°; C2-C3-O4-C5 180°; C3-O4-C5-F6 -61°; C1-C2-C9-C10 67°; C16-C17-N18-H42 -62° | 4.34

## C[C@H](COC(F)(F)F)CC(C)(C)c1nonc1C(N)=O

1: C1-C2-C3-O4 -61°; C2-C3-O4-C5 -174°; C3-O4-C5-F6 -59°; C1-C2-C9-C10 -63°; C2-C9-C10-C11 -51° | 0.00
2: C1-C2-C3-O4 63°; C2-C3-O4-C5 175°; C3-O4-C5-F6 -62°; C1-C2-C9-C10 -132°; C2-C9-C10-C11 178° | 0.02
3: C1-C2-C3-O4 61°; C2-C3-O4-C5 -178°; C3-O4-C5-F6 180°; C1-C2-C9-C10 -62°; C2-C9-C10-C11 -154° | 0.14
4: C1-C2-C3-O4 173°; C2-C3-O4-C5 -170°; C3-O4-C5-F6 65°; C1-C2-C9-C10 76°; C2-C9-C10-C11 -171° | 0.93
5: C1-C2-C3-O4 61°; C2-C3-O4-C5 -178°; C3-O4-C5-F6 -60°; C1-C2-C9-C10 -174°; C2-C9-C10-C11 159° | 1.05